Conformers (calculated, isolated molecules, atoms numbered as in the SMILES, hydrogens last, ±0.4 kJ/mol):

**O=C(O[C@H]1C[C@@H]2CCCC[C@@H]2N1)[C@H]1CCCc2n[nH]nc21**

conformer	shape	relative energy (kJ/mol)
1	O1-C2-O3-C4 4°; C2-O3-C4-C5 76°; O1-C2-C13-C14 115°; C5 on C6 equatorial; N12 on C11 axial	0.0
2	O1-C2-O3-C4 -5°; C2-O3-C4-C5 180°; O1-C2-C13-C14 -40°	3.2
3	O1-C2-O3-C4 -6°; C2-O3-C4-C5 -175°; O1-C2-C13-C14 -28°	3.3
4	O1-C2-O3-C4 -3°; C2-O3-C4-C5 169°; O1-C2-C13-C14 95°; C5 on C6 equatorial; N12 on C11 axial	4.2
5	O1-C2-O3-C4 -3°; C2-O3-C4-C5 172°; O1-C2-C13-C14 -46°; C5 on C6 equatorial; N12 on C11 axial	7.0

**O/N=C\COc1nnn[nH]1**

conformer	shape	relative energy (kJ/mol)
1	H11-O1-N2-C3 -180°; N2-C3-C4-O5 -180°; C3-C4-O5-C6 -180°; C4-O5-C6-N7 0°	0.0
2	H11-O1-N2-C3 -180°; N2-C3-C4-O5 168°; C3-C4-O5-C6 76°; C4-O5-C6-N7 -1°	0.7
3	H11-O1-N2-C3 -178°; N2-C3-C4-O5 -78°; C3-C4-O5-C6 -69°; C4-O5-C6-N7 -1°	4.0
4	H11-O1-N2-C3 -177°; N2-C3-C4-O5 -85°; C3-C4-O5-C6 180°; C4-O5-C6-N7 3°	7.9

**C=Cc1cscc1C**

conformer	shape	relative energy (kJ/mol)
1	C1-C2-C3-C4 180°	0.0
2	C1-C2-C3-C4 0°	0.0

**COc1cnnc(/C=N\c2ccc3ccccc3c2)c1**

conformer	shape	relative energy (kJ/mol)
1	C1-O2-C3-C4 178°; N6-C7-C8-N9 -157°; C8-N9-C10-C11 -113°	0.0
2	C1-O2-C3-C4 -179°; N6-C7-C8-N9 165°; C8-N9-C10-C11 -77°	0.7
3	C1-O2-C3-C4 -180°; N6-C7-C8-N9 -157°; C8-N9-C10-C11 69°	0.8
4	C1-O2-C3-C4 0°; N6-C7-C8-N9 -159°; C8-N9-C10-C11 -113°	9.3
5	C1-O2-C3-C4 1°; N6-C7-C8-N9 155°; C8-N9-C10-C11 -66°	10.1